Computed conformers (gas phase, atoms numbered as in the SMILES, hydrogens last, ±0.1 kcal/mol)

NN[C@@]1(C(=O)[C@@H](C[C@H](O)NO)c2nnns2)CN1:

conformer: shape, relative energy (kcal/mol)
1: H19-N1-N2-C3 33°; N1-N2-C3-C4 88°; N2-C3-C4-O5 -162°; C3-C4-C6-C7 129°; C4-C6-C7-C8 -58°; hydrogen bond N1-H···N13 2.28 Å; hydrogen bond N18-H···O5 2.27 Å, 0.00
2: H19-N1-N2-C3 -81°; N1-N2-C3-C4 -68°; N2-C3-C4-O5 43°; C3-C4-C6-C7 66°; C4-C6-C7-C8 56°; hydrogen bond N1-H···O5 2.25 Å, 0.45
3: H19-N1-N2-C3 -168°; N1-N2-C3-C4 65°; N2-C3-C4-O5 -159°; C3-C4-C6-C7 103°; C4-C6-C7-C8 -173°; hydrogen bond N18-H···O5 2.25 Å, 0.81
4: H19-N1-N2-C3 -78°; N1-N2-C3-C4 -68°; N2-C3-C4-O5 98°; C3-C4-C6-C7 130°; C4-C6-C7-C8 -68°, 5.21
5: H19-N1-N2-C3 78°; N1-N2-C3-C4 55°; N2-C3-C4-O5 11°; C3-C4-C6-C7 123°; C4-C6-C7-C8 -168°, 5.93

NN[C@@]1(C(=O)[C@H](C[C@H](O)NO)c2nnns2)CN1:

1: H19-N1-N2-C3 94°; N1-N2-C3-C4 -165°; N2-C3-C4-O5 27°; C3-C4-C6-C7 -149°; C4-C6-C7-C8 78°, 0.00
2: H19-N1-N2-C3 32°; N1-N2-C3-C4 93°; N2-C3-C4-O5 -149°; C3-C4-C6-C7 174°; C4-C6-C7-C8 -60°; hydrogen bond O9-H···O5 1.97 Å; hydrogen bond O11-H···N13 1.90 Å; hydrogen bond N18-H···O5 2.25 Å, 0.31
3: H19-N1-N2-C3 166°; N1-N2-C3-C4 -84°; N2-C3-C4-O5 -156°; C3-C4-C6-C7 -161°; C4-C6-C7-C8 80°; hydrogen bond N18-H···O5 2.25 Å, 1.65
4: H19-N1-N2-C3 -81°; N1-N2-C3-C4 -68°; N2-C3-C4-O5 47°; C3-C4-C6-C7 -178°; C4-C6-C7-C8 -179°; hydrogen bond N1-H···O5 2.26 Å, 1.89
5: H19-N1-N2-C3 -97°; N1-N2-C3-C4 -103°; N2-C3-C4-O5 -167°; C3-C4-C6-C7 -172°; C4-C6-C7-C8 -180°, 2.74

COC(=O)C[C@@H](C)OC(=O)CBr:

1: C1-O2-C3-O4 0°; O2-C3-C5-C6 161°; C3-C5-C6-C7 176°; C5-C6-O8-C9 155°; C6-O8-C9-O10 0°, 0.00
2: C1-O2-C3-O4 1°; O2-C3-C5-C6 -174°; C3-C5-C6-C7 71°; C5-C6-O8-C9 78°; C6-O8-C9-O10 3°, 0.16
3: C1-O2-C3-O4 -6°; O2-C3-C5-C6 -87°; C3-C5-C6-C7 -176°; C5-C6-O8-C9 91°; C6-O8-C9-O10 9°, 0.25
4: C1-O2-C3-O4 1°; O2-C3-C5-C6 -169°; C3-C5-C6-C7 70°; C5-C6-O8-C9 155°; C6-O8-C9-O10 2°, 0.73
5: C1-O2-C3-O4 0°; O2-C3-C5-C6 95°; C3-C5-C6-C7 -72°; C5-C6-O8-C9 72°; C6-O8-C9-O10 4°, 1.06

N#C[C@@](N)(CC(=O)O)c1ccc(N)cc1:

1: C2-C3-N4-H16 54°; C2-C3-C5-C6 -62°; C3-C5-C6-O7 -9°; C5-C6-O8-H20 179°; C2-C3-C9-C10 -18°; hydrogen bond N4-H···O7 2.18 Å, 0.00
2: C2-C3-N4-H16 -56°; C2-C3-C5-C6 -166°; C3-C5-C6-O7 101°; C5-C6-O8-H20 179°; C2-C3-C9-C10 144°, 3.65

C=C[C@@H](CCl)C[C@@H](C=C)c1ccc([N+](=O)[O-])cc1:

1: C1-C2-C3-C4 107°; C2-C3-C4-Cl5 -172°; C2-C3-C6-C7 81°; C3-C6-C7-C8 170°; C6-C7-C8-C9 132°, 0.00
2: C1-C2-C3-C4 123°; C2-C3-C4-Cl5 -64°; C2-C3-C6-C7 65°; C3-C6-C7-C8 69°; C6-C7-C8-C9 12°, 0.07
3: C1-C2-C3-C4 113°; C2-C3-C4-Cl5 -175°; C2-C3-C6-C7 62°; C3-C6-C7-C8 65°; C6-C7-C8-C9 121°, 0.08
4: C1-C2-C3-C4 123°; C2-C3-C4-Cl5 -63°; C2-C3-C6-C7 175°; C3-C6-C7-C8 -176°; C6-C7-C8-C9 -114°, 0.52
5: C1-C2-C3-C4 109°; C2-C3-C4-Cl5 65°; C2-C3-C6-C7 71°; C3-C6-C7-C8 165°; C6-C7-C8-C9 129°, 0.61

CC(=O)NCC(=O)/C=C/CS(C)(=O)=O:

1: C1-C2-N4-C5 173°; C2-N4-C5-C6 -110°; N4-C5-C6-O7 -110°; C5-C6-C8-C9 17°; C8-C9-C10-S11 115°, 0.00
2: C1-C2-N4-C5 -177°; C2-N4-C5-C6 172°; N4-C5-C6-O7 1°; C5-C6-C8-C9 -1°; C8-C9-C10-S11 117°, 2.23
3: C1-C2-N4-C5 173°; C2-N4-C5-C6 50°; N4-C5-C6-O7 -149°; C5-C6-C8-C9 18°; C8-C9-C10-S11 103°, 2.62
4: C1-C2-N4-C5 -179°; C2-N4-C5-C6 -177°; N4-C5-C6-O7 -1°; C5-C6-C8-C9 -177°; C8-C9-C10-S11 85°, 2.90
5: C1-C2-N4-C5 179°; C2-N4-C5-C6 -171°; N4-C5-C6-O7 -2°; C5-C6-C8-C9 -2°; C8-C9-C10-S11 -112°, 3.29